Geometry (calculated, isolated molecules, Å, at the energy minimum):

28
C9H15BO3
H 1.722 0.686 1.066
O -0.192 3.399 -2.246
H 2.624 0.108 -1.247
B -1.070 2.408 -1.953
O 0.897 1.072 -1.562
O -2.409 2.626 -2.019
H -2.609 3.528 -2.279
C -1.047 -0.139 -2.365
H -0.725 -0.131 -3.401
H 0.783 -0.516 4.447
C 1.377 -0.153 0.472
H 2.106 -0.133 3.339
C 0.564 -1.362 2.492
H 0.558 0.677 3.163
C -0.536 0.978 -1.506
H 0.704 3.061 -2.138
H 0.437 -2.017 0.426
C -1.868 -1.093 -1.929
C -0.048 -2.464 2.950
H -0.853 0.790 -0.473
C 1.027 -0.275 3.415
H -0.375 -3.241 2.273
H -0.231 -2.609 4.005
H -2.249 -1.857 -2.591
H -2.192 -1.119 -0.897
C 0.787 -1.204 1.056
C 1.574 -0.051 -1.006
H 1.241 -0.972 -1.491

Structure: C=C[C@@H](OC/C=C/C(=C)C)B(O)O

28
C9H15BO3
C 1.356 1.704 0.010
O -0.144 0.075 0.865
C 2.375 0.233 -1.813
H -0.697 2.025 0.471
C -0.066 1.240 0.048
O -2.409 -2.639 1.877
H -1.897 -0.590 -0.027
C 3.542 -0.011 -2.431
H -1.999 0.810 2.706
H 3.319 1.740 -0.621
C 1.149 -0.556 -2.171
O -0.085 -2.289 2.074
H -0.455 1.008 -0.945
H -4.204 1.505 1.935
H 3.627 -0.776 -3.188
H 4.433 0.551 -2.186
H 1.613 2.465 0.737
H -3.966 0.555 0.367
H 0.686 -0.988 -1.285
C -1.475 -0.446 0.978
H -2.186 -3.470 2.302
C -3.575 0.873 1.325
H 0.407 0.075 -2.661
H 1.410 -1.359 -2.857
B -1.312 -1.865 1.683
C 2.354 1.271 -0.778
H 0.570 -1.620 1.842
C -2.373 0.480 1.742

Structure: C=C[C@@H](OC/C=C\C(=C)C)B(O)O

17
C6H6N2O3
H -0.159 0.725 3.537
C 0.695 0.919 -0.058
C -1.072 -1.243 -2.516
C 0.654 1.925 2.337
H -1.119 -1.306 -3.594
O 0.243 1.605 3.575
N -0.221 -0.244 1.665
H -0.688 -1.868 0.516
O -0.267 -2.248 -1.890
N -0.312 -0.936 0.527
O 1.193 2.967 2.091
H 1.183 1.708 -0.598
C 0.225 -0.285 -0.533
C 0.199 -0.897 -1.873
C 0.385 0.889 1.314
H -1.995 -1.011 -2.001
H 1.058 -0.701 -2.501

Structure: O=C(O)c1cc([C@@H]2CO2)[nH]n1

17
C5H8N3P
H -0.204 -0.866 3.087
H -1.619 -1.652 0.287
N 1.666 0.137 -2.702
H 1.252 -0.126 2.422
H 1.701 2.175 -2.858
N 1.277 -0.930 -2.020
P -0.732 0.462 1.146
C 1.350 1.352 -2.252
H 0.362 2.523 -0.724
H -2.715 -0.289 -0.043
N 0.582 -0.818 -0.903
H -2.626 -0.962 1.585
C 0.623 1.541 -1.092
C 0.244 0.391 -0.422
C -2.046 -0.735 0.691
C 0.327 -0.639 2.163
H 0.557 -1.563 1.634

Structure: CP(C)c1ccnnn1

22
C6H13NO2
C -1.101 0.920 -0.848
H 2.187 1.204 -3.019
H -0.448 1.758 0.989
H -1.113 -1.716 -0.109
H -1.965 0.854 1.103
H -0.286 -2.357 1.302
C 2.174 0.315 -2.393
H -1.568 0.030 -1.262
O 0.229 -1.062 -2.081
O 0.185 1.104 -1.449
N -0.173 -0.287 1.104
C -0.901 -1.535 0.941
H 2.586 -0.533 -2.926
H 2.771 0.523 -1.507
H -1.846 -1.533 1.509
H -1.689 1.794 -1.119
C -0.955 0.851 0.657
C 0.205 -0.116 2.494
H 0.820 -0.957 2.809
H 0.785 0.798 2.611
H -0.669 -0.061 3.163
C 0.770 0.007 -1.968

Structure: CC(=O)OCCN(C)C

13
C6H5ClS
C 0.716 0.080 0.898
Cl 1.617 -2.442 1.146
H -0.166 -2.554 -1.059
C -0.143 -1.540 -0.690
H -1.462 1.536 -1.259
S -0.046 2.743 0.865
C -0.865 0.764 -0.793
C -0.904 -0.536 -1.278
H 0.829 2.562 1.857
H 1.352 0.296 1.743
H -1.533 -0.772 -2.123
C -0.053 1.075 0.298
C 0.658 -1.212 0.395

Structure: Sc1cccc(Cl)c1